## Geometry (computed, isolated molecules, Å, at the energy minimum)

29
C12H13ClO3
C -2.0587 -0.9966 -2.0527
H -1.8999 2.8581 -1.8682
O 0.4871 -2.3342 -2.0747
H 1.7373 2.2057 2.9744
C 1.7639 0.0598 2.9734
C 0.4374 -1.3497 1.3397
H 2.7861 1.4912 4.2001
O 1.4290 0.7125 0.7043
C -0.8339 1.0125 -1.5516
H 3.2746 1.5410 1.4505
H -4.0753 -0.7140 -2.7557
C -1.9360 1.7798 -1.9125
H -0.4973 -2.7488 0.1042
C 0.3062 -1.2183 -1.2079
H 0.0698 1.4942 -1.2061
C -3.1658 -0.2412 -2.4159
H 0.6188 -1.9960 -2.9634
O 3.5966 1.5327 2.3567
C 0.0609 -1.8197 0.1430
C 2.4489 1.3989 3.1699
H 0.1802 -1.9223 2.2215
Cl -4.4698 2.0923 -2.7909
H -2.0993 -2.0752 -2.1182
H 2.4644 -0.7571 3.1681
H 1.1951 -0.5900 -1.1860
C 1.2201 -0.1188 1.5754
H 0.9388 -0.0634 3.6807
C -3.0930 1.1438 -2.3397
C -0.8865 -0.3776 -1.6182
SMILES: O=C(/C=C\[C@@H](O)c1ccc(Cl)cc1)CCO

25
C8H12O4S
C -0.4831 0.2173 0.4430
O 0.4138 0.5228 -2.5416
O 0.9500 2.3678 -1.3790
C -0.8770 -1.2522 0.5095
H 1.3586 2.7743 -3.3746
C 0.0826 -1.9487 -0.4527
S -0.6059 -1.8810 2.2066
H 1.9611 -1.4099 0.4778
H -1.7064 0.1400 2.8589
H 0.2473 -2.9937 -0.1932
O -1.1609 1.1406 0.8131
C -1.8703 -0.9197 3.0366
O 0.7041 -1.3531 2.6634
H 1.9702 -1.2327 -1.2875
H 0.9521 4.1531 -2.3124
H 1.5370 0.9201 0.4666
H -1.7677 -1.1563 4.0928
H -0.3328 -1.9047 -1.4588
H -1.9362 -1.3902 0.2963
H -0.3219 3.0355 -2.8761
C 0.7171 3.1281 -2.5722
C 0.9091 0.3302 -0.1966
C 1.3731 -1.1149 -0.3872
C 0.7361 1.0573 -1.5090
H -2.8500 -1.2299 2.6764
SMILES: COC(=O)[C@@H]1CC[C@@H]([S@](C)=O)C1=O

25
C8H12O4S
C 0.0802 -3.0595 -0.8157
H 0.8702 -3.5995 -1.3318
C -0.1072 -0.1385 2.1135
C -1.2510 -0.2856 -0.0308
H -0.5111 -2.4710 -1.5120
C -1.0479 1.1807 0.3294
O 1.1429 2.1966 0.3165
C -0.5491 -1.1345 1.0331
C 0.2344 1.7088 -0.3027
H 2.2036 1.2198 -1.9414
H -1.2238 -1.9134 1.3898
H -0.2474 -0.5316 3.1169
S 0.9147 -1.9690 0.3355
O -1.9129 -0.7182 -0.9377
C 1.4285 1.8991 -2.2858
H 1.7125 2.9261 -2.0739
H -0.4508 2.0195 2.2484
C -0.9325 1.1321 1.8478
H 0.9490 0.1005 1.9818
H -1.8810 1.7632 -0.0595
O 0.1966 1.5757 -1.6256
O 1.6237 -0.9486 -0.4769
H -0.5473 -3.7548 -0.2602
H 1.2335 1.7621 -3.3427
H -1.9279 1.0400 2.2839
SMILES: COC(=O)[C@@H]1CC[C@H]([S@@](C)=O)C1=O